Calculated bond strengths (isolated molecules, 298.15 K, some bonds left out, machine-learned potential, ±2 kJ/mol):

**C=CCC(=O)CCC(N)=O**

bond: radicals formed, bond dissociation enthalpy (kJ/mol)
C-C: [CH]=C + [CH2]C(=O)CCC(N)=O, 394.5
C-C: [CH2]C=C + NC(=O)CC[C]=O, 293.5
C-C: C=CC[C]=O + [CH2]CC(N)=O, 359.0
C-C: [CH2]C(=O)CC=C + [CH2]C(N)=O, 346.2
C-C: [CH2]CC(=O)CC=C + N[C]=O, 372.7
C-N: C=CCC(=O)CC[C]=O + [NH2], 417.0
C-H: [CH]=CCC(=O)CCC(N)=O + [H], 466.0
C-H: C=[C]CC(=O)CCC(N)=O + [H], 454.1
C-H: C=C[CH]C(=O)CCC(N)=O + [H], 337.2
C-H: C=CCC(=O)[CH]CC(N)=O + [H], 382.2
C-H: C=CCC(=O)C[CH]C(N)=O + [H], 397.0
N-H: C=CCC(=O)CCC([NH])=O + [H], 469.7

**C=CCC(=O)CCC=O**

C-C: [CH]=C + [CH2]C(=O)CCC=O, 397.1
C-C: [CH2]C=C + O=[C]CCC=O, 294.9
C-C: C=CC[C]=O + [CH2]CC=O, 357.2
C-C: [CH2]C(=O)CC=C + [CH2]C=O, 331.0
C-C: [CH2]CC(=O)CC=C + [CH]=O, 357.2
C-H: [CH]=CCC(=O)CCC=O + [H], 464.5
C-H: C=[C]CC(=O)CCC=O + [H], 453.9
C-H: C=C[CH]C(=O)CCC=O + [H], 339.1
C-H: C=CCC(=O)[CH]CC=O + [H], 394.2
C-H: C=CCC(=O)C[CH]C=O + [H], 387.6
C-H: C=CCC(=O)CC[C]=O + [H], 378.2

**CC#CC(=O)CCC(=O)C(N)=O**

C-C: [CH3] + [C]#CC(=O)CCC(=O)C(N)=O, 528.7
C-C: [C]#CC + NC(=O)C(=O)CC[C]=O, 489.8
C-C: CC#C[C]=O + [CH2]CC(=O)C(N)=O, 351.3
C-C: [CH2]C(=O)C#CC + [CH2]C(=O)C(N)=O, 326.1
C-C: [CH2]CC(=O)C#CC + NC(=O)[C]=O, 377.2
C-C: CC#CC(=O)CC[C]=O + N[C]=O, 337.9
C-N: CC#CC(=O)CCC(=O)[C]=O + [NH2], 425.1
C-H: [CH2]C#CC(=O)CCC(=O)C(N)=O + [H], 378.2
C-H: CC#CC(=O)[CH]CC(=O)C(N)=O + [H], 387.0
C-H: CC#CC(=O)C[CH]C(=O)C(N)=O + [H], 384.7
N-H: CC#CC(=O)CCC(=O)C([NH])=O + [H], 488.2

**CC#CC(=O)CCC(=O)C1CCC1**

C-C: [CH3] + [C]#CC(=O)CCC(=O)C1CCC1, 528.1
C-C: [C]#CC + O=[C]CCC(=O)C1CCC1, 489.9
C-C: CC#C[C]=O + [CH2]CC(=O)C1CCC1, 355.9
C-C: [CH2]C(=O)C#CC + [CH2]C(=O)C1CCC1, 337.1
C-C: [CH2]CC(=O)C#CC + O=[C]C1CCC1, 358.8
C-C: CC#CC(=O)CC[C]=O + [CH]1CCC1, 362.9
C-H: [CH2]C#CC(=O)CCC(=O)C1CCC1 + [H], 377.9
C-H: CC#CC(=O)[CH]CC(=O)C1CCC1 + [H], 392.4
C-H: CC#CC(=O)C[CH]C(=O)C1CCC1 + [H], 393.4
C-H: CC#CC(=O)CCC(=O)[C]1CCC1 + [H], 379.9
C-H: CC#CC(=O)CCC(=O)C1[CH]CC1 + [H], 419.7
C-H: CC#CC(=O)CCC(=O)C1C[CH]C1 + [H], 418.3

**CC#CC(=O)CCC(=O)S(C)=O**

C-C: [CH3] + [C]#CC(=O)CCC(=O)S(C)=O, 531.5
C-C: [C]#CC + CS(=O)C(=O)CC[C]=O, 493.5
C-C: CC#C[C]=O + [CH2]CC(=O)S(C)=O, 357.3
C-C: [CH2]C(=O)C#CC + [CH2]C(=O)S(C)=O, 335.4
C-S: CC#CC(=O)CC[C]=O + C[S]=O, 198.5
C-S: CC#CC(=O)CCC(=O)[S]=O + [CH3], 225.5
C-H: [CH2]C#CC(=O)CCC(=O)S(C)=O + [H], 378.6
C-H: CC#CC(=O)[CH]CC(=O)S(C)=O + [H], 391.7
C-H: CC#CC(=O)C[CH]C(=O)S(C)=O + [H], 392.7
C-H: [CH2]S(=O)C(=O)CCC(=O)C#CC + [H], 424.0

**CC#CC(=O)CCC=O**

C-C: [CH3] + [C]#CC(=O)CCC=O, 528.6
C-C: [C]#CC + O=[C]CCC=O, 489.4
C-C: CC#C[C]=O + [CH2]CC=O, 350.9
C-C: [CH2]C(=O)C#CC + [CH2]C=O, 327.0
C-C: [CH2]CC(=O)C#CC + [CH]=O, 353.5
C-H: [CH2]C#CC(=O)CCC=O + [H], 378.1
C-H: CC#CC(=O)[CH]CC=O + [H], 388.1
C-H: CC#CC(=O)C[CH]C=O + [H], 384.4
C-H: CC#CC(=O)CC[C]=O + [H], 376.9